Molecules relaxed and distorted, calculated positions (Å). Atoms in the order of the SMILES, hydrogens last

# CC[C@H]1CC[C@H](C(=O)O)CC1

Relaxed:
| atom | x (Å) | y (Å) | z (Å) |
| --- | --- | --- | --- |
| C1 | 1.884 | -0.368 | -2.943 |
| C2 | 0.430 | -0.363 | -2.489 |
| C3 | 0.218 | 0.178 | -1.078 |
| C4 | -1.271 | 0.298 | -0.762 |
| C5 | -1.524 | 0.838 | 0.640 |
| C6 | -0.839 | -0.031 | 1.683 |
| C7 | -1.049 | 0.504 | 3.074 |
| O8 | -1.465 | 1.597 | 3.358 |
| O9 | -0.691 | -0.397 | 4.017 |
| C10 | 0.663 | -0.147 | 1.392 |
| C11 | 0.904 | -0.678 | -0.016 |
| H12 | 1.968 | -0.682 | -3.982 |
| H13 | 2.492 | -1.047 | -2.346 |
| H14 | 2.318 | 0.629 | -2.860 |
| H15 | 0.022 | -1.377 | -2.541 |
| H16 | -0.160 | 0.242 | -3.182 |
| H17 | 0.654 | 1.185 | -1.030 |
| H18 | -1.729 | -0.693 | -0.861 |
| H19 | -1.752 | 0.940 | -1.501 |
| H20 | -1.136 | 1.855 | 0.723 |
| H21 | -2.593 | 0.897 | 0.845 |
| H22 | -1.261 | -1.041 | 1.662 |
| H23 | -0.833 | 0.036 | 4.868 |
| H24 | 1.136 | -0.792 | 2.133 |
| H25 | 1.113 | 0.847 | 1.489 |
| H26 | 0.519 | -1.701 | -0.088 |
| H27 | 1.978 | -0.730 | -0.201 |

0.151 eV higher:
| atom | x (Å) | y (Å) | z (Å) |
| --- | --- | --- | --- |
| C1 | 1.884 | -0.368 | -2.943 |
| C2 | 0.430 | -0.363 | -2.489 |
| C3 | 0.218 | 0.178 | -1.078 |
| C4 | -1.271 | 0.298 | -0.762 |
| C5 | -1.524 | 0.838 | 0.640 |
| C6 | -0.839 | -0.031 | 1.683 |
| C7 | -1.049 | 0.504 | 3.074 |
| O8 | -1.465 | 1.597 | 3.358 |
| O9 | -0.691 | -0.397 | 4.017 |
| C10 | 0.663 | -0.147 | 1.392 |
| C11 | 0.904 | -0.678 | -0.016 |
| H12 | 1.968 | -0.682 | -3.982 |
| H13 | 2.492 | -1.047 | -2.346 |
| H14 | 2.318 | 0.629 | -2.860 |
| H15 | 0.022 | -1.377 | -2.541 |
| H16 | -0.160 | 0.242 | -3.182 |
| H17 | 0.698 | 1.285 | -1.025 |
| H18 | -1.729 | -0.693 | -0.861 |
| H19 | -1.752 | 0.940 | -1.501 |
| H20 | -1.136 | 1.855 | 0.723 |
| H21 | -2.593 | 0.897 | 0.845 |
| H22 | -1.261 | -1.041 | 1.662 |
| H23 | -0.833 | 0.036 | 4.868 |
| H24 | 1.136 | -0.792 | 2.133 |
| H25 | 1.113 | 0.847 | 1.489 |
| H26 | 0.519 | -1.701 | -0.088 |
| H27 | 1.978 | -0.730 | -0.201 |

# C[C@@H](O)C(=O)O

Relaxed:
| atom | x (Å) | y (Å) | z (Å) |
| --- | --- | --- | --- |
| C1 | 0.801 | -0.500 | 1.063 |
| C2 | 0.341 | 0.534 | 0.046 |
| O3 | 1.370 | 0.817 | -0.867 |
| C4 | -0.878 | 0.056 | -0.707 |
| O5 | -0.904 | -0.101 | -1.902 |
| O6 | -1.928 | -0.173 | 0.093 |
| H7 | 0.039 | -0.666 | 1.820 |
| H8 | 1.708 | -0.137 | 1.540 |
| H9 | 1.027 | -1.441 | 0.564 |
| H10 | 0.052 | 1.451 | 0.569 |
| H11 | 1.022 | 0.628 | -1.747 |
| H12 | -2.650 | -0.469 | -0.475 |

1.020 eV higher:
| atom | x (Å) | y (Å) | z (Å) |
| --- | --- | --- | --- |
| C1 | 0.774 | -0.444 | 1.001 |
| C2 | 0.383 | 0.549 | 0.066 |
| O3 | 1.283 | 0.905 | -0.916 |
| C4 | -0.896 | 0.028 | -0.694 |
| O5 | -0.918 | -0.077 | -1.827 |
| O6 | -1.987 | -0.167 | 0.075 |
| H7 | 0.030 | -0.653 | 1.840 |
| H8 | 1.648 | -0.185 | 1.580 |
| H9 | 1.065 | -1.343 | 0.604 |
| H10 | 0.056 | 1.435 | 0.606 |
| H11 | 1.080 | 0.639 | -1.735 |
| H12 | -2.604 | -0.537 | -0.490 |

# CC(C)(C)/C(COc1ccccc1)=N\O

2.106 eV higher:
| atom | x (Å) | y (Å) | z (Å) |
| --- | --- | --- | --- |
| C1 | 0.480 | -2.026 | -1.635 |
| C2 | -0.789 | -1.615 | -0.790 |
| C3 | -1.808 | -2.838 | -0.757 |
| C4 | -1.406 | -0.437 | -1.430 |
| C5 | -0.318 | -1.250 | 0.619 |
| C6 | 1.067 | -1.083 | 0.959 |
| O7 | 1.681 | 0.001 | 0.239 |
| C8 | 1.411 | 1.238 | 0.484 |
| C9 | 2.065 | 2.159 | -0.302 |
| C10 | 1.924 | 3.558 | -0.140 |
| C11 | 1.071 | 3.984 | 0.876 |
| C12 | 0.479 | 3.060 | 1.736 |
| C13 | 0.618 | 1.670 | 1.449 |
| N14 | -1.153 | -0.952 | 1.598 |
| O15 | -2.427 | -1.180 | 1.281 |
| H16 | 0.955 | -2.907 | -1.188 |
| H17 | 0.074 | -2.284 | -2.700 |
| H18 | 1.113 | -1.282 | -1.716 |
| H19 | -1.305 | -3.680 | -0.196 |
| H20 | -2.707 | -2.530 | -0.352 |
| H21 | -1.967 | -3.058 | -1.738 |
| H22 | -0.850 | 0.454 | -1.491 |
| H23 | -2.323 | -0.104 | -0.917 |
| H24 | -1.790 | -0.703 | -2.519 |
| H25 | 1.193 | -0.824 | 1.963 |
| H26 | 1.692 | -1.975 | 0.682 |
| H27 | 2.593 | 1.781 | -1.246 |
| H28 | 2.386 | 4.175 | -0.831 |
| H29 | 0.885 | 5.006 | 1.026 |
| H30 | -0.117 | 3.425 | 2.539 |
| H31 | 0.199 | 1.069 | 2.265 |
| H32 | -2.914 | -0.877 | 2.181 |

Relaxed:
| atom | x (Å) | y (Å) | z (Å) |
| --- | --- | --- | --- |
| C1 | 0.403 | -2.049 | -1.643 |
| C2 | -0.803 | -1.632 | -0.796 |
| C3 | -1.773 | -2.823 | -0.783 |
| C4 | -1.466 | -0.411 | -1.446 |
| C5 | -0.373 | -1.246 | 0.616 |
| C6 | 1.086 | -1.064 | 0.963 |
| O7 | 1.714 | -0.049 | 0.189 |
| C8 | 1.454 | 1.261 | 0.477 |
| C9 | 2.056 | 2.179 | -0.384 |
| C10 | 1.878 | 3.538 | -0.181 |
| C11 | 1.097 | 3.997 | 0.878 |
| C12 | 0.502 | 3.076 | 1.727 |
| C13 | 0.670 | 1.704 | 1.538 |
| N14 | -1.125 | -0.991 | 1.622 |
| O15 | -2.496 | -1.109 | 1.363 |
| H16 | 0.879 | -2.946 | -1.244 |
| H17 | 0.053 | -2.285 | -2.648 |
| H18 | 1.148 | -1.261 | -1.715 |
| H19 | -1.334 | -3.673 | -0.260 |
| H20 | -2.720 | -2.582 | -0.315 |
| H21 | -1.958 | -3.125 | -1.815 |
| H22 | -0.767 | 0.424 | -1.496 |
| H23 | -2.344 | -0.097 | -0.885 |
| H24 | -1.771 | -0.664 | -2.462 |
| H25 | 1.178 | -0.859 | 2.028 |
| H26 | 1.649 | -1.966 | 0.731 |
| H27 | 2.662 | 1.807 | -1.198 |
| H28 | 2.350 | 4.241 | -0.852 |
| H29 | 0.956 | 5.056 | 1.035 |
| H30 | -0.110 | 3.417 | 2.550 |
| H31 | 0.178 | 1.008 | 2.198 |
| H32 | -2.876 | -0.872 | 2.212 |

# C=C(C)[C@@H](C=O)/C=C\S

Relaxed:
| atom | x (Å) | y (Å) | z (Å) |
| --- | --- | --- | --- |
| C1 | -0.678 | 1.226 | 1.595 |
| C2 | -0.567 | 0.237 | 0.705 |
| C3 | -1.747 | -0.518 | 0.175 |
| C4 | 0.802 | -0.215 | 0.218 |
| C5 | 1.155 | -1.428 | 1.063 |
| O6 | 1.232 | -2.558 | 0.650 |
| C7 | 0.882 | -0.512 | -1.248 |
| C8 | 0.848 | 0.410 | -2.214 |
| S9 | 0.661 | 2.144 | -2.041 |
| H10 | 0.192 | 1.761 | 1.955 |
| H11 | -1.643 | 1.525 | 1.981 |
| H12 | -1.861 | -0.341 | -0.895 |
| H13 | -2.661 | -0.215 | 0.680 |
| H14 | -1.610 | -1.593 | 0.307 |
| H15 | 1.520 | 0.568 | 0.486 |
| H16 | 1.300 | -1.203 | 2.134 |
| H17 | 0.989 | -1.551 | -1.529 |
| H18 | 0.949 | 0.115 | -3.249 |
| H19 | 0.236 | 2.149 | -0.772 |

6.603 eV higher:
| atom | x (Å) | y (Å) | z (Å) |
| --- | --- | --- | --- |
| C1 | -0.730 | 0.983 | 1.670 |
| C2 | -0.637 | 0.192 | 0.711 |
| C3 | -1.722 | -0.626 | 0.270 |
| C4 | 0.771 | -0.306 | 0.085 |
| C5 | 1.440 | -1.373 | 1.035 |
| O6 | 1.095 | -2.445 | 0.662 |
| C7 | 0.902 | -0.600 | -1.205 |
| C8 | 0.721 | 0.457 | -2.243 |
| S9 | 0.719 | 2.104 | -1.885 |
| H10 | 0.118 | 1.752 | 2.009 |
| H11 | -1.438 | 1.472 | 2.100 |
| H12 | -1.957 | -0.183 | -0.871 |
| H13 | -2.665 | -0.230 | 0.877 |
| H14 | -1.713 | -1.573 | 0.316 |
| H15 | 1.425 | 0.479 | 0.522 |
| H16 | 1.214 | -1.279 | 2.137 |
| H17 | 0.931 | -1.715 | -1.484 |
| H18 | 0.806 | -0.005 | -3.198 |
| H19 | 0.238 | 2.119 | -0.889 |

# O=C(CCO)OC[C@@H]1CO1

0.490 eV higher:
| atom | x (Å) | y (Å) | z (Å) |
| --- | --- | --- | --- |
| O1 | 1.193 | 0.501 | 0.413 |
| C2 | 0.503 | -0.506 | 0.363 |
| C3 | 1.111 | -1.910 | 0.097 |
| C4 | 2.654 | -1.753 | -0.283 |
| O5 | 3.429 | -1.285 | 0.726 |
| O6 | -0.797 | -0.574 | 0.462 |
| C7 | -1.445 | 0.686 | 0.738 |
| C8 | -1.572 | 1.546 | -0.459 |
| C9 | -2.761 | 2.365 | -0.622 |
| O10 | -2.633 | 1.130 | -1.379 |
| H11 | 1.018 | -2.449 | 0.984 |
| H12 | 0.529 | -2.353 | -0.695 |
| H13 | 2.915 | -2.764 | -0.510 |
| H14 | 2.711 | -1.161 | -1.219 |
| H15 | 3.096 | -0.338 | 0.881 |
| H16 | -2.384 | 0.444 | 1.134 |
| H17 | -0.814 | 1.184 | 1.482 |
| H18 | -0.637 | 1.813 | -1.007 |
| H19 | -2.647 | 3.252 | -1.267 |
| H20 | -3.520 | 2.372 | 0.125 |

Relaxed:
| atom | x (Å) | y (Å) | z (Å) |
| --- | --- | --- | --- |
| O1 | 1.193 | 0.504 | 0.424 |
| C2 | 0.551 | -0.518 | 0.339 |
| C3 | 1.132 | -1.881 | 0.087 |
| C4 | 2.598 | -1.803 | -0.299 |
| O5 | 3.397 | -1.279 | 0.741 |
| O6 | -0.780 | -0.565 | 0.475 |
| C7 | -1.422 | 0.692 | 0.755 |
| C8 | -1.564 | 1.520 | -0.480 |
| C9 | -2.747 | 2.359 | -0.658 |
| O10 | -2.612 | 1.127 | -1.368 |
| H11 | 1.012 | -2.467 | 0.999 |
| H12 | 0.542 | -2.370 | -0.689 |
| H13 | 2.972 | -2.804 | -0.503 |
| H14 | 2.708 | -1.210 | -1.211 |
| H15 | 3.101 | -0.373 | 0.872 |
| H16 | -2.402 | 0.422 | 1.138 |
| H17 | -0.850 | 1.227 | 1.511 |
| H18 | -0.643 | 1.806 | -0.971 |
| H19 | -2.677 | 3.252 | -1.266 |
| H20 | -3.514 | 2.362 | 0.106 |

# C=CC[C@@H](C=O)/C=C\C(=C)C

0.423 eV higher:
| atom | x (Å) | y (Å) | z (Å) |
| --- | --- | --- | --- |
| C1 | 2.677 | 0.827 | -1.636 |
| C2 | 2.211 | -0.086 | -0.849 |
| C3 | 2.138 | -0.027 | 0.649 |
| C4 | 0.675 | -0.147 | 1.080 |
| C5 | 0.551 | -0.234 | 2.616 |
| O6 | 1.533 | -0.149 | 3.364 |
| C7 | -0.215 | 0.987 | 0.676 |
| C8 | -1.345 | 0.970 | -0.036 |
| C9 | -2.048 | -0.287 | -0.418 |
| C10 | -2.341 | -1.277 | 0.445 |
| C11 | -2.430 | -0.317 | -1.927 |
| H12 | 2.763 | 0.755 | -2.696 |
| H13 | 3.060 | 1.782 | -1.221 |
| H14 | 1.858 | -1.060 | -1.275 |
| H15 | 2.723 | -0.789 | 1.114 |
| H16 | 2.487 | 0.962 | 0.977 |
| H17 | 0.232 | -1.053 | 0.733 |
| H18 | -0.442 | -0.407 | 3.031 |
| H19 | 0.244 | 1.992 | 0.851 |
| H20 | -1.812 | 1.891 | -0.349 |
| H21 | -2.852 | -2.139 | 0.103 |
| H22 | -2.161 | -1.185 | 1.490 |
| H23 | -3.036 | 0.538 | -2.146 |
| H24 | -1.520 | -0.306 | -2.530 |
| H25 | -2.969 | -1.190 | -2.099 |

Relaxed:
| atom | x (Å) | y (Å) | z (Å) |
| --- | --- | --- | --- |
| C1 | 2.699 | 0.843 | -1.639 |
| C2 | 2.224 | -0.110 | -0.838 |
| C3 | 2.112 | 0.006 | 0.649 |
| C4 | 0.665 | -0.137 | 1.119 |
| C5 | 0.576 | -0.235 | 2.627 |
| O6 | 1.518 | -0.150 | 3.377 |
| C7 | -0.188 | 1.013 | 0.662 |
| C8 | -1.348 | 0.941 | -0.002 |
| C9 | -2.049 | -0.282 | -0.431 |
| C10 | -2.363 | -1.270 | 0.415 |
| C11 | -2.416 | -0.332 | -1.886 |
| H12 | 2.756 | 0.703 | -2.708 |
| H13 | 3.049 | 1.786 | -1.239 |
| H14 | 1.878 | -1.042 | -1.275 |
| H15 | 2.709 | -0.769 | 1.134 |
| H16 | 2.513 | 0.964 | 0.983 |
| H17 | 0.229 | -1.063 | 0.731 |
| H18 | -0.446 | -0.383 | 3.023 |
| H19 | 0.220 | 1.997 | 0.868 |
| H20 | -1.795 | 1.875 | -0.329 |
| H21 | -2.883 | -2.153 | 0.070 |
| H22 | -2.138 | -1.202 | 1.470 |
| H23 | -3.038 | 0.525 | -2.152 |
| H24 | -1.522 | -0.284 | -2.508 |
| H25 | -2.963 | -1.243 | -2.124 |